**Isomers, calculated (isolated molecules, 298.15 K)**

C2H6BFO3 (±1.4 kJ/mol)

isomer,ΔH relative to the lowest isomer listed (kJ/mol)
OB(O)C[C@@H](O)F,54
OB(O)OCCF,0
OB(O)COCF,125

C10H7N3O2 (±3 kJ/mol)

isomer,ΔH relative to the lowest isomer listed (kJ/mol)
N#CN[C@@H](C(=O)O)c1ccc(C#N)cc1,130
O=C(Oc1ccccc1)c1nccnn1,251
O=[N+]([O-])c1ncc(-c2ccccc2)cn1,391
O=[N+]([O-])c1ccc(-c2ncccn2)cc1,351
N#Cc1ccc([C@@H]2NC(=O)NC2=O)cc1,0
O=C(Oc1cnnnc1)c1ccccc1,289
O=[N+]([O-])c1nccc(-c2ccccc2)n1,379
C#C[C@@H](Oc1nnon1)c1ccccc1,577

C4H5ClO2 (±0.7 kJ/mol)

isomer,ΔH relative to the lowest isomer listed (kJ/mol)
CC(=O)O/C=C\Cl,0
CC(=O)O/C=C/Cl,5

C8H14N2 (±1.9 kJ/mol)

isomer,ΔH relative to the lowest isomer listed (kJ/mol)
CC(C)N1CC[C@@H](C#N)C1,52
C#CN1CC[C@@H](N(C)C)C1,275
C=CN1CCN(C=C)CC1,161
CC(C)c1ccc(CN)[nH]1,11
CC(C)(C)c1ccc(N)[nH]1,0
CC(C)[C@@H]1CCN(C#N)C1,57
C#C[C@@H]1CCN(N(C)C)C1,330
C#CN1CCN(CC)CC1,253

C5H13FN4O2 (±0.9 kJ/mol)

isomer,ΔH relative to the lowest isomer listed (kJ/mol)
NN[C@@H]1CC[C@@](F)(NO)[C@H](N)O1,0
NN[C@@H]1CC[C@](F)(NO)[C@H](N)O1,7
NN[C@@H]1CC[C@](F)(NO)[C@@H](N)O1,3
NN[C@@H]1CC[C@@](F)(NO)[C@@H](N)O1,6

C12H12FNO2 (±3 kJ/mol)

isomer,ΔH relative to the lowest isomer listed (kJ/mol)
C=CO[C@@H](/C=C/C(N)=O)c1ccc(F)cc1,199
O=[N+]([O-])[C@@H]1CCC=C[C@H]1c1ccc(F)cc1,375
C=CO[C@@H](/C=C\c1ccc(F)cc1)C(N)=O,192
O=[N+]([O-])c1ccc([C@@H]2CCC=C2CF)cc1,402
CC[C@@H]1C(=O)NC(=O)[C@H]1c1ccc(F)cc1,0
CC(=O)CC[C@@](O)(C#N)c1ccc(F)cc1,135
CC(=O)NCC(=O)/C=C/c1ccc(F)cc1,103
CC(=O)N/C=C\[C@@H](C=O)c1ccc(F)cc1,131
C[C@@H](CC#N)OC(=O)Cc1ccc(F)cc1,85
Cc1ccc([C@@H]2C(=O)NC(=O)[C@H]2CF)cc1,1
C[C@@H](CF)OC(=O)Cc1ccc(C#N)cc1,95
CC(=O)C/C=N\C(=O)Cc1ccc(F)cc1,139

C11H17P (±0.9 kJ/mol)

isomer,ΔH relative to the lowest isomer listed (kJ/mol)
C#C[C@@H](C=C)C[C@H](C=C)P(C)C,1
C#C[C@@H](C=C)C[C@@H](C=C)P(C)C,0

C6H8F2OS (±1.9 kJ/mol)

isomer,ΔH relative to the lowest isomer listed (kJ/mol)
C=C[C@@H](O/C=C\S)C(F)F,0
C[S@@](=O)[C@H]1C=C(C(F)F)C1,57
C=C(/C=C/C(F)F)[S@@](C)=O,17